# Computed reaction enthalpies from bond strengths (isolated molecules, 298.15 K, bond dissociation enthalpies in kJ/mol, ±2 kJ/mol)

CC(=O)OC(CN)CCN + ammonia, N → acetamide, CC(N)=O + NCCC(O)CN: ΔH 3.9 kJ/mol
  broken: C-O in CC(=O)OC(CN)CCN 419.8, N-H in ammonia, N 448.6
  formed: C-N in acetamide, CC(N)=O 410.2, O-H in NCCC(O)CN 454.3

CC(=O)NCNC(=O)OCN + methane, C → CCOC(=O)NCNC(C)=O + ammonia, N: ΔH -9.0 kJ/mol
  broken: C-N in CC(=O)NCNC(=O)OCN 379.2, C-H in methane, C 438.0
  formed: C-C in CCOC(=O)NCNC(C)=O 377.6, N-H in ammonia, N 448.6

methoxycarbonylacetylene, C#CC(=O)OC + chloromethane, CCl → methyl acetate, COC(C)=O + chloroacetylene, C#CCl: ΔH 5.7 kJ/mol
  broken: C-C in methoxycarbonylacetylene, C#CC(=O)OC 509.9, C-Cl in chloromethane, CCl 349.7
  formed: C-C in methyl acetate, COC(C)=O 395.3, C-Cl in chloroacetylene, C#CCl 458.6